**Calculated proton affinities of Nc1ccc2ccc([N+](=O)[O-])nc2c1 (gas phase, 298.15 K, ±0.6 kcal/mol)**

{"ion_formed": "Nc1ccc2ccc([N+](=O)[O-])[nH+]c2c1", "atom": "N", "proton_affinity_kcal_per_mol": 224.0}
{"ion_formed": "[NH3+]c1ccc2ccc([N+](=O)[O-])nc2c1", "atom": "N", "proton_affinity_kcal_per_mol": 201.9}